Computed geometry and vibrations of CC(=O)O/N=C/C=C/[S@@](C)=O, C6H9NO3S (gas phase, Å, at the energy minimum)

20
C6H9NO3S
H -3.1026 1.5748 -3.0421
N 0.5997 -0.6682 1.2889
C -2.0797 1.8852 -3.2489
C -1.3093 -0.1036 -1.6783
H -1.3952 -0.9944 0.8898
H 3.3111 -0.9152 3.8134
O 1.0070 -1.6391 4.5407
C -0.2780 -0.1750 -0.8315
S -1.0221 0.4319 -3.3448
H 0.7036 0.1404 -1.1649
O 0.2296 -1.1609 2.5492
C 1.2710 -1.2281 3.4503
C -0.4292 -0.6551 0.5263
H 2.9415 -1.3686 2.1260
H -1.6968 2.5369 -2.4671
H 2.5944 0.2554 2.6717
C 2.6235 -0.7847 2.9857
H -2.0254 2.3736 -4.2183
H -2.3167 -0.4182 -1.4327
O 0.3735 0.9126 -3.4133

Frequencies (harmonic, cm-1): 36, 52, 63, 97, 159, 165, 186, 197, 225, 242, 302, 352, 367, 423, 435, 519, 570, 572, 630, 691, 766, 809, 853, 952, 969, 976, 994, 1002, 1035, 1068, 1124, 1167, 1204, 1250, 1295, 1331, 1364, 1409, 1453, 1472, 1473, 1483, 1622, 1673, 1843, 3045, 3075, 3136, 3152, 3153, 3162, 3173, 3181, 3185
Zero-point energy: 389.6 kJ/mol
Entropy at 298.15 K (vibrations below 60 cm^-1 counted as 60): 469.7 J/(mol K)
Rotational constants (GHz): 3.440, 0.276, 0.264